A relaxed molecule, calculated positions (Å). Atoms in the order of the SMILES, hydrogens last

{"atoms": ["C", "C", "C", "C", "F", "S", "C", "C", "C", "C", "C", "N", "C", "C", "H", "H", "H", "H", "H", "H", "H", "H", "H", "H", "H", "H"],
 "positions": [[2.55, -2.05, 2.46], [1.25, -2.23, 2.23], [0.18, -1.19, 2.4], [0.64, 0.13, 2.97], [1.13, -0.04, 4.25], [-0.7, -0.89, 0.82], [0.64, -0.4, -0.19], [0.58, 0.28, -1.35], [-0.59, 0.82, -2.03], [-1.9, 0.35, -1.86], [-2.94, 0.95, -2.56], [-2.78, 1.98, -3.4], [-1.53, 2.42, -3.57], [-0.43, 1.88, -2.93], [3.25, -2.86, 2.31], [2.94, -1.12, 2.83], [0.89, -3.2, 1.88], [-0.61, -1.59, 3.03], [1.43, 0.58, 2.36], [-0.2, 0.82, 3.02], [1.61, -0.73, 0.17], [1.53, 0.49, -1.82], [-2.11, -0.5, -1.23], [-3.95, 0.59, -2.43], [-1.41, 3.24, -4.26], [0.56, 2.28, -3.12]]}

Bonds of each atom but hydrogen, with their lengths:
C1: C2 1.33, H15 1.08, H16 1.07
C2: C1 1.33, C3 1.50, H17 1.09
C3: C2 1.50, C4 1.51, S6 1.83, H18 1.09
C4: C3 1.51, F5 1.38, H19 1.09, H20 1.09
F5: C4 1.38
S6: C3 1.83, C7 1.75
C7: S6 1.75, C8 1.35, H21 1.09
C8: C7 1.35, C9 1.46, H22 1.08
C9: C8 1.46, C10 1.40, C14 1.40
C10: C9 1.40, C11 1.39, H23 1.08
C11: C10 1.39, N12 1.34, H24 1.08
N12: C11 1.34, C13 1.34
C13: N12 1.34, C14 1.38, H25 1.08
C14: C9 1.40, C13 1.38, H26 1.08

Double bonds: C1=C2, C7=C8
Aromatic bonds: C9:C10, C9:C14, C10:C11, C11:N12, N12:C13, C13:C14

SMILES: C=C[C@@H](CF)S/C=C\c1ccncc1